# Geometry, computed (isolated molecules, Å, at the energy minimum)

19
C4H9O5P
C 2.138 -1.656 0.505
C -2.294 2.265 0.813
H -2.743 1.362 1.223
C 1.136 -1.955 -0.511
C -0.276 -1.450 -0.415
H 1.859 -1.024 1.337
P -0.284 1.150 -0.336
H 1.774 0.818 -0.570
O 2.154 -0.977 -0.770
O -0.869 2.114 0.747
H -2.696 2.464 -0.177
H 1.250 -2.860 -1.097
H -2.481 3.102 1.475
H -0.674 -1.242 -1.408
O -0.946 1.137 -1.634
H -0.892 -2.209 0.064
O -0.348 -0.277 0.388
O 1.223 1.570 -0.285
H 2.968 -2.332 0.653

Structure: CO[P@@](=O)(O)OC[C@@H]1CO1